Geometry and vibrations (computed, isolated molecules, Å, at the energy minimum):

**CC#CC[C@@](N)(C#N)c1ccc(C(F)(F)F)cc1, C13H11F3N2**

29
C13H11F3N2
H -1.658 -1.513 0.169
C -1.023 -1.143 0.960
H 0.503 -2.079 -1.513
H 0.020 1.950 -0.589
C 0.633 -0.188 2.982
C -1.359 -1.357 2.290
C 0.968 0.023 1.650
H 0.304 3.117 -5.361
N -0.035 -1.237 -1.677
C 0.143 -0.452 0.633
C -0.312 1.135 -1.233
C -0.871 -1.146 4.734
F -0.336 -2.300 5.159
C 0.328 2.041 -5.206
H -1.368 0.956 -1.032
H -2.264 -1.890 2.542
N 3.032 0.236 -1.166
C 0.088 1.722 -3.802
H 1.880 0.551 1.407
C -0.109 1.479 -2.637
C 0.442 -0.155 -0.831
C -0.532 -0.876 3.298
H 1.274 0.183 3.767
C 1.897 0.079 -1.009
H 1.304 1.675 -5.518
F -2.191 -1.237 4.926
H 0.082 -0.976 -2.649
H -0.429 1.586 -5.841
F -0.414 -0.185 5.544

Vibrational wavenumbers, cm⁻¹: 5, 18, 32, 36, 46, 79, 111, 137, 152, 180, 217, 230, 268, 270, 297, 341, 377, 390, 400, 412, 424, 445, 454, 496, 525, 584, 595, 614, 643, 680, 722, 748, 776, 796, 860, 869, 890, 896, 958, 986, 1003, 1037, 1056, 1059, 1078, 1093, 1125, 1144, 1173, 1181, 1207, 1210, 1240, 1272, 1313, 1334, 1344, 1358, 1369, 1420, 1442, 1470, 1492, 1492, 1556, 1628, 1656, 1669, 2277, 2320, 3052, 3058, 3108, 3128, 3128, 3190, 3204, 3213, 3218, 3493, 3583
Zero-point energy: 564.3 kJ/mol
Entropy at 298.15 K (vibrations below 60 cm^-1 counted as 60): 567.6 J/(mol K)
Rotational constants (GHz): 1.198, 0.161, 0.155

**CC(=O)[C@@](N)(C#N)CCc1ccccc1, C12H14N2O**

29
C12H14N2O
H -3.009 -1.352 0.314
H -1.104 0.795 2.618
C 0.661 0.602 -2.765
O -1.274 -2.067 -0.756
C -0.609 -1.641 0.156
H 1.994 2.026 0.562
C 1.618 1.624 -0.371
C 2.020 0.853 -2.617
C 0.253 1.362 -0.504
H -3.283 -0.516 1.711
C -0.674 1.570 0.662
H -0.413 2.503 1.164
H -1.701 1.660 0.314
H 0.429 0.241 1.978
H 2.702 0.652 -3.431
C -0.607 0.454 1.708
C -1.312 -0.859 1.301
C -0.217 0.861 -1.716
H 1.177 -1.993 1.313
C -1.228 -1.769 2.471
H 1.108 -2.798 -0.277
C 0.866 -1.894 0.274
C 2.498 1.372 -1.416
H 1.403 -1.055 -0.170
N -1.180 -2.464 3.395
H -1.272 0.651 -1.831
H 3.552 1.580 -1.297
N -2.680 -0.599 0.906
H 0.282 0.202 -3.695

Vibrational wavenumbers, cm⁻¹: 26, 57, 68, 102, 109, 125, 146, 166, 212, 244, 247, 302, 353, 368, 407, 414, 428, 479, 515, 548, 573, 580, 615, 628, 684, 715, 766, 779, 839, 864, 869, 935, 960, 974, 986, 993, 1009, 1010, 1020, 1050, 1060, 1086, 1111, 1154, 1174, 1193, 1200, 1234, 1247, 1272, 1333, 1352, 1359, 1380, 1389, 1400, 1470, 1486, 1487, 1489, 1496, 1534, 1628, 1632, 1654, 1783, 2267, 3041, 3050, 3054, 3090, 3117, 3130, 3162, 3164, 3180, 3188, 3198, 3209, 3509, 3607
Zero-point energy: 626.4 kJ/mol
Entropy at 298.15 K (vibrations below 60 cm^-1 counted as 60): 503.8 J/(mol K)
Rotational constants (GHz): 1.150, 0.419, 0.399

**CC(=O)[C@@](N)(C#N)CF, C5H7FN2O**

16
C5H7FN2O
C 0.150 0.259 -1.062
N 1.557 -1.258 0.372
C -0.705 -0.782 1.083
H -1.011 1.950 -0.415
H -1.008 1.649 -2.173
O 0.805 -0.118 -1.998
H -1.462 -0.013 1.220
H 2.304 -0.977 -0.253
C -1.024 1.187 -1.192
H -0.414 -1.208 2.040
F -1.240 -1.788 0.297
N 1.307 1.889 1.703
H 1.162 -2.097 -0.036
C 0.531 -0.240 0.370
H -1.943 0.609 -1.085
C 0.990 0.936 1.129

Vibrational wavenumbers, cm⁻¹: 60, 101, 129, 137, 159, 204, 231, 280, 359, 401, 424, 501, 556, 570, 616, 698, 915, 932, 978, 992, 1057, 1091, 1111, 1203, 1247, 1304, 1347, 1399, 1422, 1475, 1490, 1514, 1676, 1796, 2289, 3048, 3088, 3123, 3154, 3168, 3498, 3575
Zero-point energy: 318.9 kJ/mol
Entropy at 298.15 K (vibrations below 60 cm^-1 counted as 60): 407.7 J/(mol K)
Rotational constants (GHz): 1.776, 1.537, 1.277

**CC(=O)[C@@](N)(C#N)CP(C)C, C7H13N2OP**

24
C7H13N2OP
H -0.754 -1.414 2.676
H -1.065 -1.089 -0.778
H -2.996 1.599 1.142
C -2.424 1.072 0.379
C 0.710 0.055 -1.185
C -1.561 -0.846 2.214
P -0.866 0.462 1.126
H 0.675 1.808 -2.195
C -0.236 -0.661 -0.209
C 2.643 -0.161 0.559
H 2.054 -0.195 1.475
H -0.491 0.747 -2.685
N 0.009 1.110 -1.886
H 3.608 0.287 0.773
O 2.269 1.807 -0.735
H -2.211 -1.531 1.667
H 0.286 -1.491 0.270
N 1.722 -1.755 -2.821
H -3.029 0.254 -0.014
C 1.287 -0.958 -2.102
C 1.925 0.687 -0.451
H 2.771 -1.179 0.195
H -2.185 1.765 -0.423
H -2.139 -0.376 3.010

Vibrational wavenumbers, cm⁻¹: 46, 76, 89, 107, 128, 151, 186, 193, 209, 224, 228, 265, 272, 310, 340, 402, 406, 470, 546, 580, 616, 690, 694, 727, 755, 800, 839, 858, 897, 928, 969, 976, 990, 1006, 1083, 1138, 1188, 1264, 1272, 1315, 1332, 1351, 1397, 1452, 1466, 1470, 1477, 1479, 1486, 1489, 1630, 1791, 2266, 3024, 3026, 3032, 3048, 3093, 3111, 3112, 3123, 3126, 3152, 3168, 3504, 3604
Zero-point energy: 511.0 kJ/mol
Entropy at 298.15 K (vibrations below 60 cm^-1 counted as 60): 486.4 J/(mol K)
Rotational constants (GHz): 1.345, 0.641, 0.615